# Bond lengths and angles, computed (gas phase, atoms numbered as in the SMILES, hydrogens last)

## CCOc1cc(CC)ncn1

bond: length (Å)
- C1-C2: 1.507
- C2-O3: 1.436
- O3-C4: 1.336
- C4:C5: 1.400
- C5:C6: 1.378
- C6-C7: 1.498
- C7-C8: 1.527
- C6:N9: 1.352
- N9:C10: 1.320
- C10:N11: 1.341
- N11:C4: 1.322

angle: value (degrees)
- C1-C2-O3: 106.7
- C2-O3-C4: 116.9
- O3-C4-C5: 117.3
- O3-C4-N11: 120.1
- C5-C4-N11: 122.6
- C4-C5-C6: 116.9
- C5-C6-C7: 122.3
- C5-C6-N9: 121.4
- C7-C6-N9: 116.3
- C6-C7-C8: 111.4
- C6-N9-C10: 116.0
- N9-C10-N11: 127.7
- C10-N11-C4: 115.3

## CCOc1cc(CC[C@H]2CS[C@H]3SC[C@@H]3C2)cs1

bond: length (Å)
- C1-C2: 1.507
- C2-O3: 1.426
- O3-C4: 1.346
- C4:C5: 1.366
- C5:C6: 1.434
- C6-C7: 1.499
- C7-C8: 1.533
- C8-C9: 1.529
- C9-C10: 1.538
- C10-S11: 1.826
- S11-C12: 1.792
- C12-S13: 1.828
- S13-C14: 1.853
- C14-C15: 1.534
- C15-C16: 1.513
- C6:C17: 1.361
- C17:S18: 1.725
- S18:C4: 1.726
- C16-C9: 1.543
- C15-C12: 1.521

angle: value (degrees)
- C1-C2-O3: 107.5
- C2-O3-C4: 114.8
- O3-C4-C5: 130.9
- O3-C4-S18: 116.7
- C5-C4-S18: 112.4
- C4-C5-C6: 112.0
- C5-C6-C7: 123.2
- C5-C6-C17: 112.2
- C7-C6-C17: 124.6
- C6-C7-C8: 112.8
- C7-C8-C9: 114.1
- C8-C9-C10: 112.5
- C8-C9-C16: 111.5
- C10-C9-C16: 112.5

## CCOc1cc(CCCc2cccnc2)cc2ncncc12

bond: length (Å)
- C1-C2: 1.507
- C2-O3: 1.428
- O3-C4: 1.350
- C4:C5: 1.375
- C5:C6: 1.417
- C6-C7: 1.510
- C7-C8: 1.535
- C8-C9: 1.532
- C9-C10: 1.504
- C10:C11: 1.394
- C11:C12: 1.385
- C12:C13: 1.392
- C13:N14: 1.334
- N14:C15: 1.337
- C6:C16: 1.374
- C16:C17: 1.410
- C17:N18: 1.364
- N18:C19: 1.311
- C19:N20: 1.358
- N20:C21: 1.316
- C21:C22: 1.409
- C22:C4: 1.423
- C15:C10: 1.392
- C22:C17: 1.410

angle: value (degrees)
- C1-C2-O3: 107.0
- C2-O3-C4: 117.4
- O3-C4-C5: 125.3
- O3-C4-C22: 115.2
- C5-C4-C22: 119.5
- C4-C5-C6: 120.7
- C5-C6-C7: 119.6
- C5-C6-C16: 120.4
- C7-C6-C16: 120.0
- C6-C7-C8: 113.8
- C7-C8-C9: 114.9
- C8-C9-C10: 114.5
- C9-C10-C11: 122.2
- C9-C10-C15: 120.7

## CCOc1cc(CCO)cc2ccccc12

bond: length (Å)
- C1-C2: 1.508
- C2-O3: 1.422
- O3-C4: 1.356
- C4:C5: 1.375
- C5:C6: 1.421
- C6-C7: 1.504
- C7-C8: 1.527
- C8-O9: 1.417
- C6:C10: 1.371
- C10:C11: 1.418
- C11:C12: 1.416
- C12:C13: 1.372
- C13:C14: 1.411
- C14:C15: 1.372
- C15:C16: 1.414
- C16:C4: 1.427
- C16:C11: 1.416

angle: value (degrees)
- C1-C2-O3: 107.3
- C2-O3-C4: 117.4
- O3-C4-C5: 124.5
- O3-C4-C16: 115.0
- C5-C4-C16: 120.6
- C4-C5-C6: 120.7
- C5-C6-C7: 119.1
- C5-C6-C10: 119.6
- C7-C6-C10: 121.2
- C6-C7-C8: 111.6
- C7-C8-O9: 112.7
- C6-C10-C11: 120.9
- C10-C11-C12: 121.6
- C10-C11-C16: 119.8